**Enthalpies of homolysis, computed (gas phase, 298.15 K, ±2 kJ/mol)**

C#CC1CSC2CCCCC12:

bond,radicals formed,enthalpy of homolysis (kJ/mol)
C-C,[C]#C + [CH]1CSC2CCCCC12,519.8
C-H,[C]#CC1CSC2CCCCC12 + [H],558.0
C-H,C#C[C]1CSC2CCCCC12 + [H],364.9
C-H,C#CC1[CH]SC2CCCCC12 + [H],384.7
C-H,C#CC1CS[C]2CCCCC21 + [H],375.8
C-H,C#CC1CSC2[CH]CCCC12 + [H],409.3
C-H,C#CC1CSC2C[CH]CCC12 + [H],414.1
C-H,C#CC1CSC2CC[CH]CC12 + [H],414.2
C-H,C#CC1CSC2CCC[CH]C12 + [H],414.3
C-H,C#CC1CSC2CCCC[C]12 + [H],407.3

C=CC=NC(F)(F)F:

bond,radicals formed,enthalpy of homolysis (kJ/mol)
C-C,[CH]=C + [CH]=NC(F)(F)F,451.4
C-N,C=CC=[N] + F[C](F)F,368.8
C-F,C=CC=N[C](F)F + [F],451.5
C-H,[CH]=CC=NC(F)(F)F + [H],468.6
C-H,C=[C]C=NC(F)(F)F + [H],447.1
C-H,C=C[C]=NC(F)(F)F + [H],416.8

C=CCC(=O)COC(C)=O:

bond,radicals formed,enthalpy of homolysis (kJ/mol)
C-C,[CH]=C + [CH2]C(=O)COC(C)=O,395.3
C-C,[CH2]C=C + CC(=O)OC[C]=O,290.8
C-C,C=CC[C]=O + [CH2]OC(C)=O,341.5
C-O,[CH2]C(=O)CC=C + CC([O])=O,340.7
C-O,C=CCC(=O)C[O] + C[C]=O,414.4
C-C,C=CCC(=O)CO[C]=O + [CH3],402.2
C-H,[CH]=CCC(=O)COC(C)=O + [H],465.4
C-H,C=[C]CC(=O)COC(C)=O + [H],449.2
C-H,C=C[CH]C(=O)COC(C)=O + [H],339.6
C-H,C=CCC(=O)[CH]OC(C)=O + [H],378.1
C-H,[CH2]C(=O)OCC(=O)CC=C + [H],413.7